**Conformers of C=C(C)/C=C/C=C/CN (computed, isolated molecules, atoms numbered as in the SMILES, hydrogens last, from a machine-learned potential, ±0.4 kJ/mol)**

| conformer | shape | relative energy (kJ/mol) |
| --- | --- | --- |
| 1 | C1-C2-C4-C5 180°; C4-C5-C6-C7 180°; C6-C7-C8-N9 -124°; C7-C8-N9-H21 66° | 0.0 |
| 2 | C1-C2-C4-C5 -180°; C4-C5-C6-C7 180°; C6-C7-C8-N9 116°; C7-C8-N9-H21 63° | 0.3 |
| 3 | C1-C2-C4-C5 180°; C4-C5-C6-C7 29°; C6-C7-C8-N9 -125°; C7-C8-N9-H21 -176° | 13.0 |
| 4 | C1-C2-C4-C5 -33°; C4-C5-C6-C7 179°; C6-C7-C8-N9 -125°; C7-C8-N9-H21 -177° | 13.2 |
| 5 | C1-C2-C4-C5 -32°; C4-C5-C6-C7 180°; C6-C7-C8-N9 116°; C7-C8-N9-H21 -53° | 13.3 |